Relaxed molecules: computed positions (Å); atoms in the order of the SMILES, hydrogens last

## CC(=O)O[C@H]1CC[C@H](N)C1

atom x y z
C1 2.643 -2.186 -1.363
C2 2.082 -0.839 -1.011
O3 2.735 0.155 -0.813
O4 0.742 -0.875 -0.949
C5 0.104 0.388 -0.634
C6 -1.391 0.193 -0.854
C7 -1.927 -0.176 0.527
C8 -1.136 0.742 1.458
N9 -1.680 2.099 1.357
C10 0.275 0.724 0.859
H11 2.273 -2.492 -2.340
H12 3.726 -2.131 -1.374
H13 2.310 -2.925 -0.637
H14 0.541 1.143 -1.282
H15 -1.826 1.138 -1.172
H16 -1.583 -0.557 -1.619
H17 -1.694 -1.216 0.760
H18 -3.004 -0.040 0.624
H19 -1.130 0.365 2.486
H20 -2.614 2.132 1.747
H21 -1.115 2.741 1.897
H22 0.876 -0.054 1.328
H23 0.794 1.669 1.005

## CC(C)(C)[C@H]1CC[C@H]1[SiH3]

atom x y z
C1 -2.162 0.117 -0.384
C2 -0.781 0.765 -0.458
C3 -0.541 1.589 0.805
C4 -0.723 1.702 -1.665
C5 0.257 -0.335 -0.679
C6 1.773 -0.060 -0.632
C7 1.974 -1.527 -0.205
C8 0.488 -1.547 0.277
Si9 0.427 -1.402 2.140
H10 -2.237 -0.547 0.478
H11 -2.941 0.876 -0.293
H12 -2.365 -0.468 -1.282
H13 -0.648 0.996 1.713
H14 -1.278 2.392 0.859
H15 0.449 2.047 0.807
H16 -1.459 2.502 -1.566
H17 0.262 2.162 -1.757
H18 -0.934 1.162 -2.590
H19 0.038 -0.772 -1.660
H20 2.262 0.277 -1.544
H21 2.031 0.615 0.184
H22 2.116 -2.179 -1.066
H23 2.754 -1.738 0.527
H24 -0.073 -2.445 0.009
H25 0.949 -2.676 2.682
H26 1.296 -0.310 2.630
H27 -0.936 -1.197 2.675

## O=C/C=N\C(=O)CB(O)O

atom x y z
O1 3.066 -1.718 -0.402
C2 2.141 -1.143 0.121
C3 2.136 0.354 0.196
N4 1.207 1.074 0.676
C5 0.055 0.507 1.267
O6 0.104 -0.101 2.309
C7 -1.217 0.840 0.540
B8 -1.460 -0.026 -0.763
O9 -0.463 -0.826 -1.225
O10 -2.634 0.003 -1.453
H11 1.288 -1.675 0.557
H12 3.020 0.835 -0.215
H13 -1.185 1.891 0.244
H14 -2.043 0.709 1.238
H15 -0.715 -1.302 -2.020
H16 -3.299 0.576 -1.074

## N[C@](O)(CC=O)C(=O)O

atom x y z
N1 -0.353 -0.881 1.161
C2 -0.426 0.062 0.074
O3 -1.387 -0.303 -0.887
C4 0.956 0.199 -0.589
C5 1.296 -1.086 -1.306
O6 1.614 -2.091 -0.713
C7 -0.811 1.442 0.636
O8 -1.390 2.252 -0.037
O9 -0.421 1.658 1.886
H10 0.245 -1.664 0.920
H11 -1.279 -1.236 1.359
H12 -1.798 0.520 -1.184
H13 1.714 0.393 0.170
H14 0.920 1.029 -1.292
H15 1.223 -1.085 -2.404
H16 -0.104 0.793 2.207